Calculated effects of one substituent (isolated molecules, 298.15 K, machine-learned potential, ±2 kJ/mol)

**Bond dissociation enthalpy**

| substituent | molecule | product | bond dissociation enthalpy (kJ/mol) |
| --- | --- | --- | --- |
| mercapto | N#CC(N)C(=O)NCS | N#CC(N)[C]=O + [NH]CS | 419 |
| cyclopropyl | N#CC(N)C(=O)NCC1CC1 | N#CC(N)[C]=O + [NH]CC1CC1 | 422 |
| cyclobutyl | N#CC(N)C(=O)NCC1CCC1 | N#CC(N)[C]=O + [NH]CC1CCC1 | 422 |
| benzyl | N#CC(N)C(=O)NCCc1ccccc1 | N#CC(N)[C]=O + [NH]CCc1ccccc1 | 426 |
| phenyl | N#CC(N)C(=O)NCc1ccccc1 | N#CC(N)[C]=O + [NH]Cc1ccccc1 | 423 |
| chloro | N#CC(N)C(=O)NCCl | N#CC(N)[C]=O + [NH]CCl | 415 |
| methylthio | CSCNC(=O)C(N)C#N | CSC[NH] + N#CC(N)[C]=O | 421 |
| carbamoyl | N#CC(N)C(=O)NCC(N)=O | N#CC(N)[C]=O + [NH]CC(N)=O | 417 |
| dimethylamino | CN(C)CNC(=O)C(N)C#N | CN(C)C[NH] + N#CC(N)[C]=O | 423 |
| aminomethyl | N#CC(N)C(=O)NCCN | N#CC(N)[C]=O + [NH]CCN | 423 |
| acetamido | CC(=O)NCNC(=O)C(N)C#N | CC(=O)NC[NH] + N#CC(N)[C]=O | 429 |
| methoxycarbonyl | COC(=O)CNC(=O)C(N)C#N | COC(=O)C[NH] + N#CC(N)[C]=O | 420 |
| amino | N#CC(N)C(=O)NCN | N#CC(N)[C]=O + [NH]CN | 421 |
| methylsulfonyl | CS(=O)(=O)CNC(=O)C(N)C#N | CS(=O)(=O)C[NH] + N#CC(N)[C]=O | 424 |
| tert-butyl | CC(C)(C)CNC(=O)C(N)C#N | CC(C)(C)C[NH] + N#CC(N)[C]=O | 422 |
| cyano | N#CCNC(=O)C(N)C#N | N#CC[NH] + N#CC(N)[C]=O | 417 |
| isopropyl | CC(C)CNC(=O)C(N)C#N | CC(C)C[NH] + N#CC(N)[C]=O | 422 |
| acetyl | CC(=O)CNC(=O)C(N)C#N | CC(=O)C[NH] + N#CC(N)[C]=O | 423 |
| formyl | N#CC(N)C(=O)NCC=O | N#CC(N)[C]=O + [NH]CC=O | 422 |
| nitro | N#CC(N)C(=O)NC[N+](=O)[O-] | N#CC(N)[C]=O + [NH]C[N+](=O)[O-] | 414 |

**Oxime formation with NO**

| substituent | molecule | product | reaction enthalpy (kJ/mol) |
| --- | --- | --- | --- |
| cyclobutyl | CC(=O)NC(=O)C(=O)C1CCC1 | CC(=O)NC(=O)C(=NO)C1CCC1 + O | -36 |
| H | CC(=O)NC(=O)C=O | CC(=O)NC(=O)C=NO + O | -68 |
| carboxy | CC(=O)NC(=O)C(=O)C(=O)O | CC(=O)NC(=O)C(=NO)C(=O)O + O | -63 |
| isopropenyl | C=C(C)C(=O)C(=O)NC(C)=O | C=C(C)C(=NO)C(=O)NC(C)=O + O | -45 |
| methoxymethyl | COCC(=O)C(=O)NC(C)=O | COCC(=NO)C(=O)NC(C)=O + O | -43 |
| 4-aminophenyl | CC(=O)NC(=O)C(=O)c1ccc(N)cc1 | CC(=O)NC(=O)C(=NO)c1ccc(N)cc1 + O | -30 |